## Isomers, calculated (isolated molecules, 298.15 K)

### C12H16F3N3OS (±0.013 eV)

| isomer | relative enthalpy (eV) |
| --- | --- |
| FC(F)(F)[C@H]1NC[C@@H]1CS[C@H]1CCCc2nonc2C1 | 0.000 |
| FC(F)(F)[C@H]1NC[C@H]1CS[C@H]1CCCc2nonc2C1 | 0.042 |
| FC(F)(F)[C@H]1NC[C@@H]1CS[C@@H]1CCCc2nonc2C1 | 0.058 |
| FC(F)(F)[C@H]1NC[C@H]1CS[C@@H]1CCCc2nonc2C1 | 0.124 |

### C9H11N (±0.009 eV)

| isomer | relative enthalpy (eV) |
| --- | --- |
| N/C=C\Cc1ccccc1 | 0.000 |
| N/C=C/Cc1ccccc1 | 0.029 |

### C11H12N2 (±0.02 eV)

| isomer | relative enthalpy (eV) |
| --- | --- |
| Cc1c[nH]c(Cc2ccccc2)n1 | 0.000 |
| CCc1ccc(-c2ccncc2)[nH]1 | 0.351 |
| Nc1cccc2cc(C3CC3)[nH]c12 | 0.823 |